Computed conformers (gas phase, atoms numbered as in the SMILES, hydrogens last, ±0.4 kJ/mol)

**C=C(O)CO/C=C/NC(C)=O**

conformer: shape | ΔE (kJ/mol)
1: C1-C2-O3-H14 -162°; C1-C2-C4-O5 140°; C2-C4-O5-C6 177°; C4-O5-C6-C7 2°; C6-C7-N8-C9 -180° | 0.00
2: C1-C2-O3-H14 168°; C1-C2-C4-O5 -143°; C2-C4-O5-C6 77°; C4-O5-C6-C7 -3°; C6-C7-N8-C9 -175° | 0.83
3: C1-C2-O3-H14 -164°; C1-C2-C4-O5 139°; C2-C4-O5-C6 -74°; C4-O5-C6-C7 162°; C6-C7-N8-C9 0° | 4.17
4: C1-C2-O3-H14 -164°; C1-C2-C4-O5 140°; C2-C4-O5-C6 -74°; C4-O5-C6-C7 -179°; C6-C7-N8-C9 -2° | 4.44
5: C1-C2-O3-H14 -162°; C1-C2-C4-O5 141°; C2-C4-O5-C6 176°; C4-O5-C6-C7 3°; C6-C7-N8-C9 1° | 4.54

**C=C(O)CO/C=C\NC(C)=O**

1: C1-C2-O3-H14 -165°; C1-C2-C4-O5 138°; C2-C4-O5-C6 -70°; C4-O5-C6-C7 -163°; C6-C7-N8-C9 180° | 0.00
2: C1-C2-O3-H14 2°; C1-C2-C4-O5 3°; C2-C4-O5-C6 79°; C4-O5-C6-C7 -167°; C6-C7-N8-C9 180° | 1.61
3: C1-C2-O3-H14 162°; C1-C2-C4-O5 -138°; C2-C4-O5-C6 -167°; C4-O5-C6-C7 -154°; C6-C7-N8-C9 -179° | 2.06
4: C1-C2-O3-H14 -2°; C1-C2-C4-O5 -5°; C2-C4-O5-C6 171°; C4-O5-C6-C7 155°; C6-C7-N8-C9 179° | 4.95
5: C1-C2-O3-H14 3°; C1-C2-C4-O5 -117°; C2-C4-O5-C6 -177°; C4-O5-C6-C7 156°; C6-C7-N8-C9 180° | 7.23

**C=C(O)CO/C=C/P(C)C**

1: C1-C2-O3-H13 161°; C1-C2-C4-O5 -140°; C2-C4-O5-C6 -176°; C4-O5-C6-C7 -3°; C6-C7-P8-C9 128° | 0.00
2: C1-C2-O3-H13 169°; C1-C2-C4-O5 -146°; C2-C4-O5-C6 76°; C4-O5-C6-C7 -3°; C6-C7-P8-C9 130° | 0.09
3: C1-C2-O3-H13 -1°; C1-C2-C4-O5 -1°; C2-C4-O5-C6 180°; C4-O5-C6-C7 0°; C6-C7-P8-C9 -131° | 1.66
4: C1-C2-O3-H13 -164°; C1-C2-C4-O5 138°; C2-C4-O5-C6 -74°; C4-O5-C6-C7 173°; C6-C7-P8-C9 130° | 5.00

**C=C(O)CO/C=C\P(C)C**

1: C1-C2-O3-H13 157°; C1-C2-C4-O5 -140°; C2-C4-O5-C6 69°; C4-O5-C6-C7 -138°; C6-C7-P8-C9 -85° | 0.00
2: C1-C2-O3-H13 -162°; C1-C2-C4-O5 138°; C2-C4-O5-C6 162°; C4-O5-C6-C7 -152°; C6-C7-P8-C9 -77° | 6.95
3: C1-C2-O3-H13 165°; C1-C2-C4-O5 -139°; C2-C4-O5-C6 70°; C4-O5-C6-C7 168°; C6-C7-P8-C9 164° | 7.16
4: C1-C2-O3-H13 2°; C1-C2-C4-O5 4°; C2-C4-O5-C6 179°; C4-O5-C6-C7 175°; C6-C7-P8-C9 167° | 11.63